A relaxed molecule: calculated positions (Å); atoms in the order of the SMILES, hydrogens last

atom	x (Å)	y (Å)	z (Å)
C1	1.371	-2.110	1.529
C2	0.459	-2.080	0.311
C3	-0.849	-1.355	0.577
C4	-1.869	-1.534	-0.539
O5	-2.808	-0.462	-0.388
C6	-2.256	0.538	0.351
O7	-2.865	1.537	0.607
C8	-0.835	0.177	0.720
Si9	0.330	1.246	-0.362
C10	0.095	0.837	-2.170
C11	2.119	1.010	0.128
C12	-0.125	3.026	-0.055
H13	2.313	-2.608	1.308
H14	0.894	-2.643	2.351
H15	1.601	-1.103	1.876
H16	0.231	-3.107	0.010
H17	0.970	-1.621	-0.537
H18	-1.285	-1.768	1.493
H19	-1.404	-1.458	-1.524
H20	-2.421	-2.470	-0.475
H21	-0.664	0.511	1.746
H22	0.649	1.550	-2.783
H23	-0.956	0.906	-2.456
H24	0.452	-0.162	-2.424
H25	2.505	0.018	-0.097
H26	2.725	1.734	-0.419
H27	2.267	1.200	1.191
H28	0.547	3.680	-0.613
H29	-1.149	3.236	-0.358
H30	-0.039	3.278	1.003

Bonds of each atom but hydrogen, with their lengths:
C1: C2 1.522, H13 1.088, H14 1.090, H15 1.090
C2: C1 1.522, C3 1.519, H16 1.094, H17 1.091
C3: C2 1.519, C4 1.522, C8 1.539, H18 1.095
C4: C3 1.522, O5 1.433, H19 1.092, H20 1.089
O5: C4 1.433, C6 1.360
C6: O5 1.360, O7 1.198, C8 1.512
O7: C6 1.198
C8: C3 1.539, C6 1.512, Si9 1.916, H21 1.092
Si9: C8 1.916, C10 1.869, C11 1.870, C12 1.863
C10: Si9 1.869, H22 1.091, H23 1.091, H24 1.091
C11: Si9 1.870, H25 1.088, H26 1.091, H27 1.090
C12: Si9 1.863, H28 1.091, H29 1.088, H30 1.091

Double bond: C6=O7

SMILES: CC[C@@H]1COC(=O)[C@@H]1[Si](C)(C)C